Conformers, calculated (gas phase, atoms numbered as in the SMILES, hydrogens last, machine-learned potential, ±0.004 eV)

**CC(=O)NCN(C)C(=O)CC=O**

conformer,shape,energy above the lowest (eV)
1,C1-C2-N4-C5 173°; C2-N4-C5-N6 -98°; N4-C5-N6-C7 64°; C5-N6-C8-O9 164°; N6-C8-C10-C11 82°; hydrogen bond N4-H···O12 2.15 Å,0.000
2,C1-C2-N4-C5 -172°; C2-N4-C5-N6 83°; N4-C5-N6-C7 -93°; C5-N6-C8-O9 6°; N6-C8-C10-C11 80°,0.002
3,C1-C2-N4-C5 -178°; C2-N4-C5-N6 92°; N4-C5-N6-C7 -90°; C5-N6-C8-O9 -169°; N6-C8-C10-C11 -102°; hydrogen bond N4-H···O12 2.09 Å,0.009
4,C1-C2-N4-C5 176°; C2-N4-C5-N6 -80°; N4-C5-N6-C7 98°; C5-N6-C8-O9 -4°; N6-C8-C10-C11 180°,0.017
5,C1-C2-N4-C5 177°; C2-N4-C5-N6 -79°; N4-C5-N6-C7 96°; C5-N6-C8-O9 -4°; N6-C8-C10-C11 77°,0.089

**CC(=O)c1nccc(Cl)n1**

conformer,shape,energy above the lowest (eV)
1,C1-C2-C4-N5 1°,0.000
2,C1-C2-C4-N5 -180°,0.001

**NCc1ccc2cc(CO)oc2c1**

conformer,shape,energy above the lowest (eV)
1,H14-N1-C2-C3 175°; N1-C2-C3-C4 150°; C7-C8-C9-O10 114°; C8-C9-O10-H23 55°,0.000
2,H14-N1-C2-C3 -58°; N1-C2-C3-C4 89°; C7-C8-C9-O10 -114°; C8-C9-O10-H23 -58°,0.007
3,H14-N1-C2-C3 -177°; N1-C2-C3-C4 47°; C7-C8-C9-O10 116°; C8-C9-O10-H23 55°,0.009
4,H14-N1-C2-C3 58°; N1-C2-C3-C4 88°; C7-C8-C9-O10 -2°; C8-C9-O10-H23 179°,0.062
5,H14-N1-C2-C3 64°; N1-C2-C3-C4 49°; C7-C8-C9-O10 1°; C8-C9-O10-H23 -178°,0.070

**CS/C=C\C(=O)OCCCl**

conformer,shape,energy above the lowest (eV)
1,C1-S2-C3-C4 179°; C3-C4-C5-O6 2°; C4-C5-O7-C8 -179°; C5-O7-C8-C9 -81°; O7-C8-C9-Cl10 -175°,0.000
2,C1-S2-C3-C4 180°; C3-C4-C5-O6 1°; C4-C5-O7-C8 -179°; C5-O7-C8-C9 79°; O7-C8-C9-Cl10 63°,0.005
3,C1-S2-C3-C4 180°; C3-C4-C5-O6 0°; C4-C5-O7-C8 -180°; C5-O7-C8-C9 -178°; O7-C8-C9-Cl10 -179°,0.024
4,C1-S2-C3-C4 -180°; C3-C4-C5-O6 -1°; C4-C5-O7-C8 180°; C5-O7-C8-C9 180°; O7-C8-C9-Cl10 68°,0.026
5,C1-S2-C3-C4 -180°; C3-C4-C5-O6 177°; C4-C5-O7-C8 179°; C5-O7-C8-C9 177°; O7-C8-C9-Cl10 67°,0.074

**C[S@@](=O)[C@@](N)(C#N)CO**

conformer,shape,energy above the lowest (eV)
1,C1-S2-C4-N5 -46°; S2-C4-N5-H13 -96°; S2-C4-C8-O9 78°; C4-C8-O9-H17 -61°; hydrogen bond N5-H···O9 2.21 Å; hydrogen bond O9-H···O3 1.95 Å,0.000
2,C1-S2-C4-N5 -71°; S2-C4-N5-H13 84°; S2-C4-C8-O9 -60°; C4-C8-O9-H17 -179°; hydrogen bond N5-H···O3 2.19 Å,0.080
3,C1-S2-C4-N5 -154°; S2-C4-N5-H13 50°; S2-C4-C8-O9 -65°; C4-C8-O9-H17 -76°,0.084
4,C1-S2-C4-N5 -64°; S2-C4-N5-H13 -46°; S2-C4-C8-O9 -65°; C4-C8-O9-H17 -69°; hydrogen bond N5-H···O3 2.21 Å,0.096
5,C1-S2-C4-N5 -63°; S2-C4-N5-H13 -51°; S2-C4-C8-O9 -67°; C4-C8-O9-H17 76°; hydrogen bond N5-H···O3 2.28 Å,0.121

**C#Cc1cscc1OC(C)=O**

conformer,shape,energy above the lowest (eV)
1,C6-C7-O8-C9 3°; C7-O8-C9-C10 -180°,0.000
2,C6-C7-O8-C9 111°; C7-O8-C9-C10 173°,0.020
3,C6-C7-O8-C9 108°; C7-O8-C9-C10 -6°,0.170